# Calculated geometry of C[C@](O)(C#N)c1ccc([N+](=O)[O-])cc1, C9H8N2O3 (isolated molecules, Å, at the energy minimum)

22
C9H8N2O3
C -1.717 -0.681 2.082
C -0.213 -0.624 1.841
O 0.269 -1.936 2.064
C 0.400 0.300 2.826
N 0.880 1.023 3.590
C 0.085 -0.151 0.423
C -0.047 -1.072 -0.617
C 0.164 -0.683 -1.931
C 0.507 0.637 -2.182
N 0.732 1.057 -3.572
O 0.553 0.225 -4.449
O 1.083 2.211 -3.763
C 0.646 1.572 -1.171
C 0.432 1.168 0.141
H -2.154 -1.374 1.367
H -1.912 -1.031 3.092
H -2.158 0.304 1.945
H 1.221 -1.943 1.928
H -0.309 -2.096 -0.392
H 0.068 -1.376 -2.751
H 0.922 2.586 -1.413
H 0.548 1.884 0.943

Rotational constants (GHz): 1.756, 0.358, 0.318